# Interaction energies of tetramethylammonium, C[N+](C)(C)C and uracil, O=c1cc[nH]c(=O)[nH]1, C···O, calculated (isolated molecules, molecules kept rigid in the shapes that they have in contact, zero with the same shapes far apart, from a machine-learned potential, ±0.1 kcal/mol)

distance (Å): interaction energy (kcal/mol)
- 2.82: -13.4
- 3.02: -16.1
- 3.22: -16.8
- 3.42: -16.4
- 3.62: -15.4
- 3.92: -13.6
- 4.22: -11.8
- 4.72: -9.3
- 5.22: -7.4
- 6.22: -5.1
- 7.22: -3.7
- 9.22: -2.3